A relaxed molecule: computed positions (Å); atoms in no particular order

{"atoms": ["H", "F", "C", "C", "H", "C", "C", "H", "H", "C", "H", "H", "H", "H", "H", "H", "C", "H", "C", "O", "H", "H"],
 "positions": [[-0.508, -2.087, -1.38], [1.122, -1.56, -2.427], [-0.851, -0.034, 0.421], [0.288, 0.593, 1.237], [-0.736, 0.328, 3.133], [-0.714, -0.083, -2.12], [-0.957, 0.533, -0.955], [-0.707, -1.959, -3.134], [2.444, 0.751, 1.191], [-0.268, -1.49, -2.255], [0.355, -0.993, 2.705], [-0.808, 0.489, -3.036], [-0.706, -1.112, 0.377], [1.823, -0.793, 0.604], [-1.799, 0.152, 0.932], [-1.367, 2.197, -1.79], [0.223, 0.09, 2.672], [1.71, 0.638, -0.411], [1.644, 0.284, 0.617], [-1.335, 1.843, -0.898], [1.01, 0.539, 3.277], [0.138, 1.674, 1.238]]}

Bonds of each atom but hydrogen, with their lengths:
F2: C10 1.402
C3: C4 1.535, C7 1.492, H13 1.089, H15 1.093
C4: C3 1.535, C17 1.522, C19 1.523, H22 1.091
C6: C7 1.340, C10 1.482, H12 1.084
C7: C3 1.492, C6 1.340, O20 1.365
C10: H1 1.086, F2 1.402, C6 1.482, H8 1.089
C17: C4 1.522, H5 1.090, H11 1.092, H21 1.089
C19: C4 1.523, H9 1.090, H14 1.092, H18 1.089
O20: C7 1.365, H16 0.960

Double bond: C6=C7

SMILES: CC(C)C/C(O)=C\CF

Atoms in the order of the SMILES: C17, C4, C19, C3, C7, O20, C6, C10, F2